## Electron affinities of radicals (computed, isolated molecules, 298.15 K, from a machine-learned potential, ±2 kJ/mol)

radical: anion, electron affinity (kJ/mol)
[CH2]C(=O)OCOC(C)=O: [CH2-]C(=O)OCOC(C)=O, 204